Computed conformers (isolated molecules, atoms numbered as in the SMILES, hydrogens last, ±0.1 kcal/mol):

CS(=O)(=O)c1ccncc1C(=O)O

| conformer | shape | ΔE (kcal/mol) |
| --- | --- | --- |
| 1 | C1-S2-C5-C6 -105°; C9-C10-C11-O12 130°; C10-C11-O13-H20 178° | 0.00 |
| 2 | C1-S2-C5-C6 -120°; C9-C10-C11-O12 33°; C10-C11-O13-H20 -2°; hydrogen bond O13-H···O3 1.76 Å | 1.30 |
| 3 | C1-S2-C5-C6 99°; C9-C10-C11-O12 47°; C10-C11-O13-H20 -178° | 1.35 |

CC(C)CO/C=C/c1ccc(N)cc1

| conformer | shape | ΔE (kcal/mol) |
| --- | --- | --- |
| 1 | C1-C2-C4-O5 178°; C2-C4-O5-C6 178°; C4-O5-C6-C7 3°; C6-C7-C8-C9 29°; C10-C11-N12-H28 -156° | 0.00 |
| 2 | C1-C2-C4-O5 -63°; C2-C4-O5-C6 -180°; C4-O5-C6-C7 -1°; C6-C7-C8-C9 154°; C10-C11-N12-H28 27° | 0.28 |
| 3 | C1-C2-C4-O5 177°; C2-C4-O5-C6 -82°; C4-O5-C6-C7 1°; C6-C7-C8-C9 -157°; C10-C11-N12-H28 -156° | 1.00 |
| 4 | C1-C2-C4-O5 58°; C2-C4-O5-C6 74°; C4-O5-C6-C7 -168°; C6-C7-C8-C9 158°; C10-C11-N12-H28 -27° | 1.70 |
| 5 | C1-C2-C4-O5 176°; C2-C4-O5-C6 -176°; C4-O5-C6-C7 -160°; C6-C7-C8-C9 21°; C10-C11-N12-H28 -157° | 1.71 |

CC(C)CO/C=C\c1ccc(N)cc1

| conformer | shape | ΔE (kcal/mol) |
| --- | --- | --- |
| 1 | C1-C2-C4-O5 177°; C2-C4-O5-C6 72°; C4-O5-C6-C7 -156°; C6-C7-C8-C9 -6°; C10-C11-N12-H28 -156° | 0.00 |
| 2 | C1-C2-C4-O5 -180°; C2-C4-O5-C6 74°; C4-O5-C6-C7 -158°; C6-C7-C8-C9 173°; C10-C11-N12-H28 -157° | 0.00 |
| 3 | C1-C2-C4-O5 176°; C2-C4-O5-C6 -180°; C4-O5-C6-C7 -176°; C6-C7-C8-C9 180°; C10-C11-N12-H28 28° | 0.17 |
| 4 | C1-C2-C4-O5 -63°; C2-C4-O5-C6 177°; C4-O5-C6-C7 174°; C6-C7-C8-C9 3°; C10-C11-N12-H28 157° | 0.36 |